Conformers, computed (gas phase, atoms numbered as in the SMILES, hydrogens last, ±0.4 kJ/mol)

C[S@@](=O)[C@@H](C=O)/C=C/S

| conformer | shape | ΔE (kJ/mol) |
| --- | --- | --- |
| 1 | C1-S2-C4-C5 -64°; S2-C4-C5-O6 106°; S2-C4-C7-C8 77°; C7-C8-S9-H17 -165° | 0.00 |
| 2 | C1-S2-C4-C5 174°; S2-C4-C5-O6 -109°; S2-C4-C7-C8 125°; C7-C8-S9-H17 1° | 3.36 |
| 3 | C1-S2-C4-C5 -59°; S2-C4-C5-O6 109°; S2-C4-C7-C8 -107°; C7-C8-S9-H17 0° | 4.61 |
| 4 | C1-S2-C4-C5 -59°; S2-C4-C5-O6 109°; S2-C4-C7-C8 -106°; C7-C8-S9-H17 171° | 5.22 |
| 5 | C1-S2-C4-C5 175°; S2-C4-C5-O6 -108°; S2-C4-C7-C8 124°; C7-C8-S9-H17 -168° | 5.38 |

C[S@@](=O)[C@H](C=O)/C=C/S

| conformer | shape | ΔE (kJ/mol) |
| --- | --- | --- |
| 1 | C1-S2-C4-C5 77°; S2-C4-C5-O6 -101°; S2-C4-C7-C8 -74°; C7-C8-S9-H17 1° | 0.00 |
| 2 | C1-S2-C4-C5 -58°; S2-C4-C5-O6 101°; S2-C4-C7-C8 -120°; C7-C8-S9-H17 -2° | 3.36 |
| 3 | C1-S2-C4-C5 -166°; S2-C4-C5-O6 -118°; S2-C4-C7-C8 -107°; C7-C8-S9-H17 0° | 3.97 |
| 4 | C1-S2-C4-C5 77°; S2-C4-C5-O6 -27°; S2-C4-C7-C8 -79°; C7-C8-S9-H17 -175° | 5.92 |

C[S@@](=O)[C@H](C=O)/C=C\S

| conformer | shape | ΔE (kJ/mol) |
| --- | --- | --- |
| 1 | C1-S2-C4-C5 84°; S2-C4-C5-O6 -98°; S2-C4-C7-C8 -85°; C7-C8-S9-H17 31° | 0.00 |
| 2 | C1-S2-C4-C5 -164°; S2-C4-C5-O6 -115°; S2-C4-C7-C8 -105°; C7-C8-S9-H17 -164° | 6.25 |
| 3 | C1-S2-C4-C5 -64°; S2-C4-C5-O6 97°; S2-C4-C7-C8 -96°; C7-C8-S9-H17 -163° | 8.23 |
| 4 | C1-S2-C4-C5 -56°; S2-C4-C5-O6 131°; S2-C4-C7-C8 -158°; C7-C8-S9-H17 -18° | 8.40 |
| 5 | C1-S2-C4-C5 -165°; S2-C4-C5-O6 -117°; S2-C4-C7-C8 -104°; C7-C8-S9-H17 -3° | 10.89 |

Cc1ccc(C[C@@H](Cl)c2ccco2)cc1

| conformer | shape | ΔE (kJ/mol) |
| --- | --- | --- |
| 1 | C4-C5-C6-C7 89°; C5-C6-C7-Cl8 172°; C6-C7-C9-C10 128° | 0.00 |
| 2 | C4-C5-C6-C7 95°; C5-C6-C7-Cl8 -65°; C6-C7-C9-C10 -112° | 4.46 |
| 3 | C4-C5-C6-C7 96°; C5-C6-C7-Cl8 -65°; C6-C7-C9-C10 -112° | 4.49 |
| 4 | C4-C5-C6-C7 79°; C5-C6-C7-Cl8 65°; C6-C7-C9-C10 130° | 5.17 |
| 5 | C4-C5-C6-C7 90°; C5-C6-C7-Cl8 173°; C6-C7-C9-C10 -63° | 6.49 |

Nc1ccc([C@H]2C=C[C@H](c3ccco3)C=C2)cc1

| conformer | shape | ΔE (kJ/mol) |
| --- | --- | --- |
| 1 | H19-N1-C2-C3 27°; C4-C5-C6-C7 124°; C8-C9-C10-C11 -106° | 0.00 |
| 2 | H19-N1-C2-C3 -155°; C4-C5-C6-C7 107°; C8-C9-C10-C11 -105° | 0.11 |
| 3 | H19-N1-C2-C3 28°; C4-C5-C6-C7 -55°; C8-C9-C10-C11 118° | 1.56 |

C=C[C@@H](Br)C[C@@H](C=C)C(N)=O

| conformer | shape | ΔE (kJ/mol) |
| --- | --- | --- |
| 1 | C1-C2-C3-Br4 117°; C2-C3-C5-C6 178°; C3-C5-C6-C7 173°; C5-C6-C7-C8 -118°; C5-C6-C9-N10 170° | 0.00 |
| 2 | C1-C2-C3-Br4 -121°; C2-C3-C5-C6 177°; C3-C5-C6-C7 175°; C5-C6-C7-C8 112°; C5-C6-C9-N10 152° | 5.72 |
| 3 | C1-C2-C3-Br4 114°; C2-C3-C5-C6 64°; C3-C5-C6-C7 -77°; C5-C6-C7-C8 -120°; C5-C6-C9-N10 -156° | 9.42 |
| 4 | C1-C2-C3-Br4 119°; C2-C3-C5-C6 -69°; C3-C5-C6-C7 67°; C5-C6-C7-C8 -128°; C5-C6-C9-N10 -166° | 10.70 |
| 5 | C1-C2-C3-Br4 115°; C2-C3-C5-C6 62°; C3-C5-C6-C7 160°; C5-C6-C7-C8 13°; C5-C6-C9-N10 150° | 12.56 |